Conformers (computed, gas phase, atoms numbered as in the SMILES, hydrogens last, machine-learned potential, ±0.004 eV)

**CC(=O)O[C@H]1C[C@H](C=O)CCC1=O**

conformer,shape,relative energy (eV)
1,C1-C2-O4-C5 173°; C2-O4-C5-C6 167°; C6-C7-C8-O9 3°,0.000
2,C1-C2-O4-C5 -172°; C2-O4-C5-C6 -72°; C6-C7-C8-O9 -2°,0.070
3,C1-C2-O4-C5 -172°; C2-O4-C5-C6 -70°; C6-C7-C8-O9 -132°,0.095

**CC(=O)O[C@H]1C[C@@H](C=O)CCC1=O**

conformer,shape,relative energy (eV)
1,C1-C2-O4-C5 173°; C2-O4-C5-C6 166°; C6-C7-C8-O9 1°,0.000
2,C1-C2-O4-C5 175°; C2-O4-C5-C6 165°; C6-C7-C8-O9 124°,0.019
3,C1-C2-O4-C5 180°; C2-O4-C5-C6 85°; C6-C7-C8-O9 124°,0.062
4,C1-C2-O4-C5 179°; C2-O4-C5-C6 86°; C6-C7-C8-O9 -127°,0.101
5,C1-C2-O4-C5 -172°; C2-O4-C5-C6 -71°; C6-C7-C8-O9 125°,0.102

**CC(=O)O[C@H]1C[C@H](CN)CCC1=O**

conformer,shape,relative energy (eV)
1,C1-C2-O4-C5 173°; C2-O4-C5-C6 166°; C6-C7-C8-N9 57°; C7-C8-N9-H23 -173°,0.000
2,C1-C2-O4-C5 179°; C2-O4-C5-C6 82°; C6-C7-C8-N9 63°; C7-C8-N9-H23 -63°,0.060
3,C1-C2-O4-C5 -180°; C2-O4-C5-C6 88°; C6-C7-C8-N9 176°; C7-C8-N9-H23 174°,0.061
4,C1-C2-O4-C5 -178°; C2-O4-C5-C6 -175°; C6-C7-C8-N9 174°; C7-C8-N9-H23 74°,0.081
5,C1-C2-O4-C5 173°; C2-O4-C5-C6 166°; C6-C7-C8-N9 58°; C7-C8-N9-H23 58°,0.129

**CC(=O)O[C@H]1C[C@@H](S)CCC1=O**

conformer,shape,relative energy (eV)
1,C1-C2-O4-C5 174°; C2-O4-C5-C6 166°; C6-C7-S8-H20 62°,0.000
2,C1-C2-O4-C5 173°; C2-O4-C5-C6 166°; C6-C7-S8-H20 -179°,0.013
3,C1-C2-O4-C5 180°; C2-O4-C5-C6 86°; C6-C7-S8-H20 -60°,0.078
4,C1-C2-O4-C5 -174°; C2-O4-C5-C6 -71°; C6-C7-S8-H20 179°,0.117
5,C1-C2-O4-C5 -172°; C2-O4-C5-C6 -71°; C6-C7-S8-H20 -54°,0.119

**CC(=O)O[C@H]1CCC(=O)[C@H](C(C)=O)C1**

conformer,shape,relative energy (eV)
1,C1-C2-O4-C5 178°; C2-O4-C5-C6 80°; C8-C10-C11-C12 72°,0.000
2,C1-C2-O4-C5 -179°; C2-O4-C5-C6 161°; C8-C10-C11-C12 149°,0.027
3,C1-C2-O4-C5 178°; C2-O4-C5-C6 82°; C8-C10-C11-C12 -54°,0.054

**CC(=O)O[C@H]1CCC(=O)[C@H](C(F)(F)F)C1**

conformer,shape,relative energy (eV)
1,C1-C2-O4-C5 -179°; C2-O4-C5-C6 159°; C8-C10-C11-F12 175°,0.000
2,C1-C2-O4-C5 179°; C2-O4-C5-C6 162°; C8-C10-C11-F12 -59°,0.078
3,C1-C2-O4-C5 179°; C2-O4-C5-C6 158°; C8-C10-C11-F12 -178°,0.104
4,C1-C2-O4-C5 -179°; C2-O4-C5-C6 75°; C8-C10-C11-F12 -58°,0.105
5,C1-C2-O4-C5 180°; C2-O4-C5-C6 -62°; C8-C10-C11-F12 175°,0.108